## Computed torsional profiles (isolated molecules, the rest relaxed at each angle, atoms numbered as in the SMILES, hydrogens last, from a machine-learned potential, ±0.1 kcal/mol)

### N#Cc1ccc(-c2cnco2)cc1

{"c5_c6_c7_c8_angle_degrees": 0, "relative_energy_kcal_per_mol": 0.0}
{"c5_c6_c7_c8_angle_degrees": 60, "relative_energy_kcal_per_mol": 2.6}
{"c5_c6_c7_c8_angle_degrees": 120, "relative_energy_kcal_per_mol": 2.6}
{"c5_c6_c7_c8_angle_degrees": 180, "relative_energy_kcal_per_mol": 0.0}
{"c5_c6_c7_c8_angle_degrees": 240, "relative_energy_kcal_per_mol": 2.6}
{"c5_c6_c7_c8_angle_degrees": 300, "relative_energy_kcal_per_mol": 2.6}

### C[S@@](=O)/C=C/S

{"c1_s2_c4_c5_angle_degrees": 0, "relative_energy_kcal_per_mol": 4.3}
{"c1_s2_c4_c5_angle_degrees": 60, "relative_energy_kcal_per_mol": 4.4}
{"c1_s2_c4_c5_angle_degrees": 120, "relative_energy_kcal_per_mol": 1.4}
{"c1_s2_c4_c5_angle_degrees": 180, "relative_energy_kcal_per_mol": 4.0}
{"c1_s2_c4_c5_angle_degrees": 240, "relative_energy_kcal_per_mol": 0.0}
{"c1_s2_c4_c5_angle_degrees": 300, "relative_energy_kcal_per_mol": 4.3}

### C#C/C=C/C=C/C=C/[SiH3]

{"c3_c4_c5_c6_angle_degrees": 0, "relative_energy_kcal_per_mol": 3.4}
{"c3_c4_c5_c6_angle_degrees": 60, "relative_energy_kcal_per_mol": 4.9}
{"c3_c4_c5_c6_angle_degrees": 120, "relative_energy_kcal_per_mol": 6.2}
{"c3_c4_c5_c6_angle_degrees": 180, "relative_energy_kcal_per_mol": 0.0}
{"c3_c4_c5_c6_angle_degrees": 240, "relative_energy_kcal_per_mol": 6.2}
{"c3_c4_c5_c6_angle_degrees": 300, "relative_energy_kcal_per_mol": 4.9}

### C#CN1C[C@@H]1[Si](C)(C)C

{"c4_c5_si6_c7_angle_degrees": 0, "relative_energy_kcal_per_mol": 0.4}
{"c4_c5_si6_c7_angle_degrees": 60, "relative_energy_kcal_per_mol": 2.5}
{"c4_c5_si6_c7_angle_degrees": 120, "relative_energy_kcal_per_mol": 0.5}
{"c4_c5_si6_c7_angle_degrees": 180, "relative_energy_kcal_per_mol": 2.3}
{"c4_c5_si6_c7_angle_degrees": 240, "relative_energy_kcal_per_mol": 0.7}
{"c4_c5_si6_c7_angle_degrees": 300, "relative_energy_kcal_per_mol": 2.5}